Computed conformers (isolated molecules, atoms numbered as in the SMILES, hydrogens last, from a machine-learned potential, ±0.4 kJ/mol):

**CC(C)(C)[C@@H]1C[C@@H](C#N)CCC1=O**

conformer,shape,relative energy (kJ/mol)
1,C1-C2-C5-C6 48°,0.0
2,C1-C2-C5-C6 -54°,3.4
3,C1-C2-C5-C6 -172°,4.7
4,C1-C2-C5-C6 -59°,11.6

**CC(C)(C)[C@@H]1C[C@H](C#N)CCC1=O**

conformer,shape,relative energy (kJ/mol)
1,C1-C2-C5-C6 61°,0.0
2,C1-C2-C5-C6 -166°,10.2

**CC(C)(C)[C@@H]1C[C@@H](C(=O)O)CCC1=O**

conformer,shape,relative energy (kJ/mol)
1,C1-C2-C5-C6 -63°; C6-C7-C8-O9 127°; C7-C8-O10-H28 -179°,0.0
2,C1-C2-C5-C6 -176°; C6-C7-C8-O9 -7°; C7-C8-O10-H28 178°,1.2
3,C1-C2-C5-C6 171°; C6-C7-C8-O9 108°; C7-C8-O10-H28 178°,11.1
4,C1-C2-C5-C6 48°; C6-C7-C8-O9 15°; C7-C8-O10-H28 -178°,11.6
5,C1-C2-C5-C6 -56°; C6-C7-C8-O9 13°; C7-C8-O10-H28 -178°,13.4

**CC(C)(C)[C@@H]1C[C@H](C(=O)O)CCC1=O**

conformer,shape,relative energy (kJ/mol)
1,C1-C2-C5-C6 -60°; C6-C7-C8-O9 -108°; C7-C8-O10-H28 -178°,0.0
2,C1-C2-C5-C6 60°; C6-C7-C8-O9 -14°; C7-C8-O10-H28 179°,0.0
3,C1-C2-C5-C6 -166°; C6-C7-C8-O9 -15°; C7-C8-O10-H28 178°,9.8
4,C1-C2-C5-C6 -54°; C6-C7-C8-O9 -112°; C7-C8-O10-H28 -178°,12.8